## Bond lengths and angles (computed, isolated molecules, atoms numbered as in the SMILES, hydrogens last)

### CS[C@]1(C(=O)[C@H]2C[C@H](N[C@H](O)NN)[C@H](C)O2)CCOS1

{"bond": "C1-S2", "length_angstrom": 1.808}
{"bond": "S2-C3", "length_angstrom": 1.812}
{"bond": "C3-C4", "length_angstrom": 1.522}
{"bond": "C4=O5", "length_angstrom": 1.209}
{"bond": "C4-C6", "length_angstrom": 1.527}
{"bond": "C6-C7", "length_angstrom": 1.537}
{"bond": "C7-C8", "length_angstrom": 1.530}
{"bond": "C8-N9", "length_angstrom": 1.460}
{"bond": "N9-C10", "length_angstrom": 1.432}
{"bond": "C10-O11", "length_angstrom": 1.414}
{"bond": "C10-N12", "length_angstrom": 1.452}
{"bond": "N12-N13", "length_angstrom": 1.424}
{"bond": "C8-C14", "length_angstrom": 1.529}
{"bond": "C14-C15", "length_angstrom": 1.505}
{"bond": "C14-O16", "length_angstrom": 1.437}
{"bond": "C3-C17", "length_angstrom": 1.534}
{"bond": "C17-C18", "length_angstrom": 1.518}
{"bond": "C18-O19", "length_angstrom": 1.433}
{"bond": "O19-S20", "length_angstrom": 1.658}
{"bond": "S20-C3", "length_angstrom": 1.838}
{"bond": "O16-C6", "length_angstrom": 1.432}
{"bond": "C1-H21", "length_angstrom": 1.088}
{"bond": "C1-H22", "length_angstrom": 1.087}
{"bond": "C1-H23", "length_angstrom": 1.088}
{"bond": "C6-H24", "length_angstrom": 1.090}
{"bond": "C7-H25", "length_angstrom": 1.086}
{"bond": "C7-H26", "length_angstrom": 1.090}
{"bond": "C8-H27", "length_angstrom": 1.088}
{"bond": "N9-H28", "length_angstrom": 1.010}
{"bond": "C10-H29", "length_angstrom": 1.093}
{"bond": "O11-H30", "length_angstrom": 0.962}
{"bond": "N12-H31", "length_angstrom": 1.013}
{"bond": "N13-H32", "length_angstrom": 1.017}
{"bond": "N13-H33", "length_angstrom": 1.011}
{"bond": "C14-H34", "length_angstrom": 1.095}
{"bond": "C15-H35", "length_angstrom": 1.088}
{"bond": "C15-H36", "length_angstrom": 1.088}
{"bond": "C15-H37", "length_angstrom": 1.088}
{"bond": "C17-H38", "length_angstrom": 1.088}
{"bond": "C17-H39", "length_angstrom": 1.088}
{"bond": "C18-H40", "length_angstrom": 1.092}
{"bond": "C18-H41", "length_angstrom": 1.087}

{"angle": "C1-S2-C3", "value_degrees": 100.1}
{"angle": "S2-C3-C4", "value_degrees": 110.2}
{"angle": "S2-C3-C17", "value_degrees": 114.6}
{"angle": "S2-C3-S20", "value_degrees": 105.2}
{"angle": "C4-C3-C17", "value_degrees": 113.3}
{"angle": "C4-C3-S20", "value_degrees": 109.0}
{"angle": "C17-C3-S20", "value_degrees": 103.8}
{"angle": "C3-C4-O5", "value_degrees": 121.7}
{"angle": "C3-C4-C6", "value_degrees": 117.8}
{"angle": "O5-C4-C6", "value_degrees": 120.5}
{"angle": "C4-C6-C7", "value_degrees": 111.8}
{"angle": "C4-C6-O16", "value_degrees": 107.9}
{"angle": "C7-C6-O16", "value_degrees": 106.4}
{"angle": "C6-C7-C8", "value_degrees": 102.4}

### CS[C@]1(C(=O)[C@@H]2C[C@H](N[C@H](O)NN)[C@H](C)O2)CCOS1

{"bond": "C1-S2", "length_angstrom": 1.808}
{"bond": "S2-C3", "length_angstrom": 1.811}
{"bond": "C3-C4", "length_angstrom": 1.529}
{"bond": "C4=O5", "length_angstrom": 1.209}
{"bond": "C4-C6", "length_angstrom": 1.524}
{"bond": "C6-C7", "length_angstrom": 1.553}
{"bond": "C7-C8", "length_angstrom": 1.535}
{"bond": "C8-N9", "length_angstrom": 1.459}
{"bond": "N9-C10", "length_angstrom": 1.450}
{"bond": "C10-O11", "length_angstrom": 1.426}
{"bond": "C10-N12", "length_angstrom": 1.438}
{"bond": "N12-N13", "length_angstrom": 1.424}
{"bond": "C8-C14", "length_angstrom": 1.537}
{"bond": "C14-C15", "length_angstrom": 1.506}
{"bond": "C14-O16", "length_angstrom": 1.426}
{"bond": "C3-C17", "length_angstrom": 1.534}
{"bond": "C17-C18", "length_angstrom": 1.519}
{"bond": "C18-O19", "length_angstrom": 1.431}
{"bond": "O19-S20", "length_angstrom": 1.660}
{"bond": "S20-C3", "length_angstrom": 1.837}
{"bond": "O16-C6", "length_angstrom": 1.412}
{"bond": "C1-H21", "length_angstrom": 1.088}
{"bond": "C1-H22", "length_angstrom": 1.088}
{"bond": "C1-H23", "length_angstrom": 1.090}
{"bond": "C6-H24", "length_angstrom": 1.098}
{"bond": "C7-H25", "length_angstrom": 1.086}
{"bond": "C7-H26", "length_angstrom": 1.083}
{"bond": "C8-H27", "length_angstrom": 1.090}
{"bond": "N9-H28", "length_angstrom": 1.010}
{"bond": "C10-H29", "length_angstrom": 1.093}
{"bond": "O11-H30", "length_angstrom": 0.958}
{"bond": "N12-H31", "length_angstrom": 1.013}
{"bond": "N13-H32", "length_angstrom": 1.013}
{"bond": "N13-H33", "length_angstrom": 1.016}
{"bond": "C14-H34", "length_angstrom": 1.100}
{"bond": "C15-H35", "length_angstrom": 1.088}
{"bond": "C15-H36", "length_angstrom": 1.090}
{"bond": "C15-H37", "length_angstrom": 1.088}
{"bond": "C17-H38", "length_angstrom": 1.088}
{"bond": "C17-H39", "length_angstrom": 1.088}
{"bond": "C18-H40", "length_angstrom": 1.092}
{"bond": "C18-H41", "length_angstrom": 1.087}

{"angle": "C1-S2-C3", "value_degrees": 99.4}
{"angle": "S2-C3-C4", "value_degrees": 110.8}
{"angle": "S2-C3-C17", "value_degrees": 113.9}
{"angle": "S2-C3-S20", "value_degrees": 109.3}
{"angle": "C4-C3-C17", "value_degrees": 112.8}
{"angle": "C4-C3-S20", "value_degrees": 106.0}
{"angle": "C17-C3-S20", "value_degrees": 103.5}
{"angle": "C3-C4-O5", "value_degrees": 121.2}
{"angle": "C3-C4-C6", "value_degrees": 116.7}
{"angle": "O5-C4-C6", "value_degrees": 122.1}
{"angle": "C4-C6-C7", "value_degrees": 114.7}
{"angle": "C4-C6-O16", "value_degrees": 108.1}
{"angle": "C7-C6-O16", "value_degrees": 106.6}
{"angle": "C6-C7-C8", "value_degrees": 104.3}